# Effects of one substituent (calculated, gas phase, 298.15 K, machine-learned potential, ±0.5 kcal/mol)

## Bond dissociation enthalpy

substituent      molecule              product                       bond dissociation enthalpy (kcal/mol)
dimethylamino    CN(C)c1ccc(Br)o1      CN(C)c1[c]cc(Br)o1 + [H]      118.8
4-pyridyl        Brc1ccc(-c2ccncc2)o1  Brc1c[c]c(-c2ccncc2)o1 + [H]  119.7
isopropyl        CC(C)c1ccc(Br)o1      CC(C)c1[c]cc(Br)o1 + [H]      119.7
ethynyl          C#Cc1ccc(Br)o1        C#Cc1[c]cc(Br)o1 + [H]        120.4
carboxy          O=C(O)c1ccc(Br)o1     O=C(O)c1[c]cc(Br)o1 + [H]     120.9
bromo            Brc1ccc(Br)o1         Brc1[c]cc(Br)o1 + [H]         121.1
acetyl           CC(=O)c1ccc(Br)o1     CC(=O)c1[c]cc(Br)o1 + [H]     121.1
trifluoromethyl  FC(F)(F)c1ccc(Br)o1   FC(F)(F)c1[c]cc(Br)o1 + [H]   121.1

substituent  molecule              product                       bond dissociation enthalpy (kcal/mol)
benzyl       CC(CCc1ccccc1)CN(C)C  C[C](CCc1ccccc1)CN(C)C + [H]  94.9
carboxy      CC(CC(=O)O)CN(C)C     C[C](CC(=O)O)CN(C)C + [H]     95.1
mercapto     CC(CS)CN(C)C          C[C](CS)CN(C)C + [H]          95.2
ethyl        CCCC(C)CN(C)C         CCC[C](C)CN(C)C + [H]         96.2
methyl       CCC(C)CN(C)C          CC[C](C)CN(C)C + [H]          96.6
acetyl       CC(=O)CC(C)CN(C)C     C[C](CC(C)=O)CN(C)C + [H]     97.2
acetoxy      CC(=O)OCC(C)CN(C)C    C[C](COC(C)=O)CN(C)C + [H]    97.7
cyano        CC(CC#N)CN(C)C        C[C](CC#N)CN(C)C + [H]        97.9

## Proton affinity

substituent       molecule               product                    proton affinity (kcal/mol)
trifluoromethoxy  CC(C)NC(=S)NOC(F)(F)F  CC(C)NC(=[SH+])NOC(F)(F)F  210.7
bromo             CC(C)NC(=S)NBr         CC(C)NC(=[SH+])NBr         215.3
cyanomethyl       CC(C)NC(=S)NCC#N       CC(C)NC(=[SH+])NCC#N       215.4
acetoxy           CC(=O)ONC(=S)NC(C)C    CC(=O)ONC(=[SH+])NC(C)C    219.2
H                 CC(C)NC(N)=S           CC(C)NC(N)=[SH+]           221.3
vinyl             C=CNC(=S)NC(C)C        C=CNC(=[SH+])NC(C)C        221.5
aminomethyl       CC(C)NC(=S)NCN         CC(C)NC(=[SH+])NCN         227.4